Geometry, computed (isolated molecules, Å, at the energy minimum):

18
C6H9ClO2
C -0.344 -0.718 1.195
C 0.562 -0.467 2.382
H 1.549 0.518 -1.052
H -0.211 -1.768 0.928
H -1.388 -0.568 1.468
H -0.574 -1.494 -1.346
H -1.856 -0.300 -1.100
O -0.459 1.453 0.084
Cl 0.322 1.156 3.119
C -0.786 -0.429 -1.259
H 1.606 -0.518 2.096
O 1.354 0.045 -0.234
H 0.352 1.297 -4.358
C -0.374 0.245 -2.487
H -0.103 1.801 0.909
C -0.036 0.124 -0.042
C 0.027 0.801 -3.478
H 0.358 -1.177 3.176
SMILES: C#CCC(O)(O)CCCl

27
C10H13ClN2O
C -1.131 -0.420 0.838
H -1.144 2.090 3.767
H 0.786 2.610 -0.661
O 0.571 -0.466 -2.859
H 1.366 -2.687 -2.980
C -1.135 1.384 2.949
H -1.111 2.909 1.441
H -1.161 -1.948 2.341
H 2.520 -3.473 -1.850
Cl 0.301 -3.624 -1.094
H -1.136 -1.127 0.018
C 1.680 -2.798 -1.951
C -1.146 -0.884 2.150
N 1.981 -1.528 -1.416
C 0.415 1.770 -1.247
C 1.222 -0.439 -1.834
C -1.148 0.017 3.209
C -1.117 1.843 1.637
H -1.633 2.341 -0.981
H -1.167 -0.342 4.229
C -1.029 1.442 -0.851
N 1.331 0.663 -1.034
C -1.117 0.949 0.566
H 0.456 2.041 -2.299
H 1.616 0.506 -0.083
H 2.335 -1.512 -0.474
H -1.407 0.684 -1.535
SMILES: O=C(NCCl)NCCc1ccccc1